## Conformers, calculated (isolated molecules, atoms numbered as in the SMILES, hydrogens last, ±0.1 kcal/mol)

### CCCC(=O)Nc1cccc(CO)c1

{"conformer": "1", "shape": "C1-C2-C3-C4 66°; C2-C3-C4-O5 34°; C3-C4-N6-C7 -177°; C4-N6-C7-C8 -4°; C10-C11-C12-O13 143°", "energy_above_the_lowest_kcal_per_mol": 0.00}
{"conformer": "2", "shape": "C1-C2-C3-C4 67°; C2-C3-C4-O5 36°; C3-C4-N6-C7 -176°; C4-N6-C7-C8 -5°; C10-C11-C12-O13 -145°", "energy_above_the_lowest_kcal_per_mol": 0.00}
{"conformer": "3", "shape": "C1-C2-C3-C4 -66°; C2-C3-C4-O5 -43°; C3-C4-N6-C7 178°; C4-N6-C7-C8 -179°; C10-C11-C12-O13 41°", "energy_above_the_lowest_kcal_per_mol": 0.10}
{"conformer": "4", "shape": "C1-C2-C3-C4 -66°; C2-C3-C4-O5 -46°; C3-C4-N6-C7 179°; C4-N6-C7-C8 -180°; C10-C11-C12-O13 -42°", "energy_above_the_lowest_kcal_per_mol": 0.12}
{"conformer": "5", "shape": "C1-C2-C3-C4 180°; C2-C3-C4-O5 1°; C3-C4-N6-C7 -180°; C4-N6-C7-C8 -2°; C10-C11-C12-O13 122°", "energy_above_the_lowest_kcal_per_mol": 0.62}

### CC(=O)[C@H]1CCc2nccnc2C1

{"conformer": "1", "shape": "C1-C2-C4-C5 88°", "energy_above_the_lowest_kcal_per_mol": 0.00}
{"conformer": "2", "shape": "C1-C2-C4-C5 169°", "energy_above_the_lowest_kcal_per_mol": 0.21}
{"conformer": "3", "shape": "C1-C2-C4-C5 -166°", "energy_above_the_lowest_kcal_per_mol": 0.45}
{"conformer": "4", "shape": "C1-C2-C4-C5 72°", "energy_above_the_lowest_kcal_per_mol": 0.47}
{"conformer": "5", "shape": "C1-C2-C4-C5 -41°", "energy_above_the_lowest_kcal_per_mol": 1.13}

### COC(=O)/C=C(/C)c1ccc(Cl)cc1

{"conformer": "1", "shape": "C1-O2-C3-O4 0°; O2-C3-C5-C6 -179°; C5-C6-C8-C9 -123°", "energy_above_the_lowest_kcal_per_mol": 0.00}
{"conformer": "2", "shape": "C1-O2-C3-O4 0°; O2-C3-C5-C6 -179°; C5-C6-C8-C9 83°", "energy_above_the_lowest_kcal_per_mol": 0.23}
{"conformer": "3", "shape": "C1-O2-C3-O4 4°; O2-C3-C5-C6 35°; C5-C6-C8-C9 55°", "energy_above_the_lowest_kcal_per_mol": 0.59}
{"conformer": "4", "shape": "C1-O2-C3-O4 172°; O2-C3-C5-C6 -68°; C5-C6-C8-C9 -41°", "energy_above_the_lowest_kcal_per_mol": 7.20}

### COC(=O)/C=C(\C)c1ccc(Cl)cc1

{"conformer": "1", "shape": "C1-O2-C3-O4 0°; O2-C3-C5-C6 176°; C5-C6-C8-C9 34°", "energy_above_the_lowest_kcal_per_mol": 0.00}
{"conformer": "2", "shape": "C1-O2-C3-O4 0°; O2-C3-C5-C6 -14°; C5-C6-C8-C9 -145°", "energy_above_the_lowest_kcal_per_mol": 2.01}